Reaction energies, computed (isolated molecules, 298.15 K, ±0.03 eV):

reaction: type | heat of reaction (eV) | ΔG (eV)
COC(=O)COCSC + hydrogen peroxide (OO) -> COC(=O)COCS(C)=O + water (O): oxidation of the sulfur atom with hydrogen peroxide | -2.173 | -2.121
CC(=S)OC[N+](=O)[O-] + 3 hydrogen ([H][H]) -> CC(=S)OCN + 2 water (O): reduction of the nitro group with hydrogen | -4.907 | -4.758